Computed conformers (isolated molecules, atoms numbered as in the SMILES, hydrogens last, ±0.4 kJ/mol):

**O=C(C(=O)C(F)(F)F)c1ccco1**

| conformer | shape | ΔE (kJ/mol) |
| --- | --- | --- |
| 1 | O1-C2-C3-O4 177°; C2-C3-C5-F6 62°; O1-C2-C9-C10 179° | 0.0 |
| 2 | O1-C2-C3-O4 -122°; C2-C3-C5-F6 98°; O1-C2-C9-C10 179° | 10.1 |
| 3 | O1-C2-C3-O4 75°; C2-C3-C5-F6 123°; O1-C2-C9-C10 1° | 11.0 |

16
O=C(C(=O)C(F)(F)F)c1ccco1 conformer 1, 0.0 kJ/mol
O -1.8350 -0.5542 0.7666
C -0.6841 -0.3792 0.4275
C 0.4083 -1.2559 1.0509
O 1.5696 -1.2105 0.7537
C -0.0768 -2.2584 2.1291
F -0.9377 -3.1278 1.6104
F -0.6597 -1.6160 3.1365
F 0.9563 -2.9330 2.6092
C -0.2672 0.6173 -0.5455
C 0.9392 1.0008 -1.0691
C 0.6572 2.0518 -1.9816
C -0.6917 2.2253 -1.9436
O -1.2702 1.3679 -1.0806
H 1.8938 0.5755 -0.8236
H 1.3566 2.6023 -2.5838
H -1.3585 2.8941 -2.4560

16
O=C(C(=O)C(F)(F)F)c1ccco1 conformer 2, 10.1 kJ/mol
O 1.8368 -1.1037 0.8561
C 1.0271 -0.3780 0.3222
C 1.4058 0.3112 -0.9910
O 1.3879 1.5058 -1.1150
C 1.8376 -0.5650 -2.1911
F 0.7636 -0.7191 -2.9764
F 2.7853 0.0335 -2.8919
F 2.2584 -1.7682 -1.8351
C -0.2807 -0.0386 0.8492
C -1.2762 0.7711 0.3742
C -2.3322 0.6909 1.3210
C -1.8958 -0.1572 2.2916
O -0.6542 -0.6109 2.0235
H -1.2411 1.3561 -0.5276
H -3.2819 1.1930 1.2906
H -2.3402 -0.5210 3.1998

16
O=C(C(=O)C(F)(F)F)c1ccco1 conformer 3, 11.0 kJ/mol
O 2.1057 -1.0948 0.8517
C 1.2787 -0.3318 0.4041
C 1.4113 1.1686 0.7121
O 2.2303 1.8615 0.1789
C 0.4846 1.7627 1.7980
F 1.1985 2.3468 2.7490
F -0.3310 2.6658 1.2665
F -0.2566 0.8020 2.3532
C 0.1617 -0.7258 -0.4323
C -0.2705 -1.9264 -0.9131
C -1.4471 -1.6462 -1.6593
C -1.6402 -0.3013 -1.5744
O -0.6719 0.2786 -0.8329
H 0.2034 -2.8760 -0.7413
H -2.0700 -2.3442 -2.1881
H -2.3870 0.3605 -1.9721

**O=C(C(=O)C1CC1)c1ccco1**

| conformer | shape | ΔE (kJ/mol) |
| --- | --- | --- |
| 1 | O1-C2-C3-O4 -177°; C2-C3-C5-C6 146°; O1-C2-C8-C9 -180° | 0.0 |
| 2 | O1-C2-C3-O4 -139°; C2-C3-C5-C6 -145°; O1-C2-C8-C9 8° | 9.6 |

**O=C(C(=O)C1CC1)c1ccncc1**

| conformer | shape | ΔE (kJ/mol) |
| --- | --- | --- |
| 1 | O1-C2-C3-O4 147°; C2-C3-C5-C6 -149°; O1-C2-C8-C9 -13° | 0.0 |
| 2 | O1-C2-C3-O4 150°; C2-C3-C5-C6 -149°; O1-C2-C8-C9 166° | 0.0 |